Calculated bond strengths of CC(=O)NCC1CC1 (gas phase, 298.15 K, ±1.9 kJ/mol):

bond,radicals formed,bond dissociation enthalpy (kJ/mol)
C-C,[CH3] + O=[C]NCC1CC1,368.4
C-N,C[C]=O + [NH]CC1CC1,402.6
C-N,CC([NH])=O + [CH2]C1CC1,389.5
C-C,[CH2]NC(C)=O + [CH]1CC1,387.1
C-H,[CH2]C(=O)NCC1CC1 + [H],412.6
N-H,CC(=O)[N]CC1CC1 + [H],449.2
C-H,CC(=O)N[CH]C1CC1 + [H],387.1
C-H,CC(=O)NC[C]1CC1 + [H],446.1
C-H,CC(=O)NCC1[CH]C1 + [H],455.6